Conformers, calculated (isolated molecules, atoms numbered as in the SMILES, hydrogens last, from a machine-learned potential, ±0.1 kcal/mol)

**NC[C@@H]1C(=O)OC[C@@H]1c1ccco1**

conformer: shape | energy above the lowest (kcal/mol)
1: H14-N1-C2-C3 -78°; N1-C2-C3-C4 -174°; C7-C8-C9-C10 -24° | 0.00
2: H14-N1-C2-C3 -177°; N1-C2-C3-C4 -71°; C7-C8-C9-C10 -23° | 0.17
3: H14-N1-C2-C3 -79°; N1-C2-C3-C4 50°; C7-C8-C9-C10 -27° | 0.43
4: H14-N1-C2-C3 -63°; N1-C2-C3-C4 -67°; C7-C8-C9-C10 127° | 1.17
5: H14-N1-C2-C3 76°; N1-C2-C3-C4 -173°; C7-C8-C9-C10 134° | 1.28

**NC[C@@H]1C(=O)OC[C@H]1c1ccco1**

1: H14-N1-C2-C3 165°; N1-C2-C3-C4 55°; C7-C8-C9-C10 -123° | 0.00
2: H14-N1-C2-C3 164°; N1-C2-C3-C4 55°; C7-C8-C9-C10 114° | 0.97
3: H14-N1-C2-C3 65°; N1-C2-C3-C4 -73°; C7-C8-C9-C10 114° | 1.52
4: H14-N1-C2-C3 53°; N1-C2-C3-C4 -67°; C7-C8-C9-C10 -122° | 1.61
5: H14-N1-C2-C3 -66°; N1-C2-C3-C4 -169°; C7-C8-C9-C10 -119° | 2.33

**CCCc1nnoc1C(=O)C[C@@H]1O[C@@H](O)CC[C@@H]1SC**

1: C1-C2-C3-C4 -65°; C2-C3-C4-N5 -77°; O7-C8-C9-O10 -178°; C8-C9-C11-C12 171°; C9-C11-C12-O13 -71°; C11 on C12 equatorial; O15 on C14 axial; S19 on C18 axial | 0.00
2: C1-C2-C3-C4 -62°; C2-C3-C4-N5 99°; O7-C8-C9-O10 -175°; C8-C9-C11-C12 168°; C9-C11-C12-O13 -70°; C11 on C12 equatorial; O15 on C14 axial; S19 on C18 axial | 0.30
3: C1-C2-C3-C4 63°; C2-C3-C4-N5 -99°; O7-C8-C9-O10 177°; C8-C9-C11-C12 -160°; C9-C11-C12-O13 177°; C11 on C12 equatorial; O15 on C14 axial; S19 on C18 axial | 0.33
4: C1-C2-C3-C4 -180°; C2-C3-C4-N5 98°; O7-C8-C9-O10 -176°; C8-C9-C11-C12 93°; C9-C11-C12-O13 -67°; C11 on C12 axial; O15 on C14 equatorial; S19 on C18 equatorial | 2.27
5: C1-C2-C3-C4 -66°; C2-C3-C4-N5 -75°; O7-C8-C9-O10 -169°; C8-C9-C11-C12 107°; C9-C11-C12-O13 -55°; C11 on C12 axial; O15 on C14 equatorial; S19 on C18 equatorial | 2.31

**CCCc1nnoc1C(=O)C[C@@H]1O[C@@H](O)CC[C@H]1SC**

1: C1-C2-C3-C4 59°; C2-C3-C4-N5 -108°; O7-C8-C9-O10 -170°; C8-C9-C11-C12 60°; C9-C11-C12-O13 -170°; C11 on C12 equatorial; O15 on C14 axial; S19 on C18 equatorial | 0.00
2: C1-C2-C3-C4 -63°; C2-C3-C4-N5 98°; O7-C8-C9-O10 -177°; C8-C9-C11-C12 106°; C9-C11-C12-O13 -54°; C11 on C12 equatorial; O15 on C14 axial; S19 on C18 equatorial | 1.30
3: C1-C2-C3-C4 -62°; C2-C3-C4-N5 100°; O7-C8-C9-O10 -179°; C8-C9-C11-C12 -163°; C9-C11-C12-O13 61°; C11 on C12 equatorial; O15 on C14 axial; S19 on C18 equatorial | 2.30
4: C1-C2-C3-C4 -180°; C2-C3-C4-N5 -101°; O7-C8-C9-O10 -172°; C8-C9-C11-C12 99°; C9-C11-C12-O13 -62° | 3.85
5: C1-C2-C3-C4 -62°; C2-C3-C4-N5 102°; O7-C8-C9-O10 -171°; C8-C9-C11-C12 65°; C9-C11-C12-O13 178° | 3.93